# Calculated acidities (gas phase, 298.15 K, from a machine-learned potential, ±0.02 eV)

## N#CCNC(=O)c1cccc(C=O)c1

ion formed,atom,deprotonation enthalpy (eV)
N#CC[N-]C(=O)c1cccc(C=O)c1,N,14.358
N#C[CH-]NC(=O)c1cccc(C=O)c1,C,15.317

## COC(=O)C1CC1[Si](C)(C)C

ion formed,atom,deprotonation enthalpy (eV)
COC(=O)[C-]1CC1[Si](C)(C)C,C,16.497

## C=CC(c1ccncc1)S(C)=O

ion formed,atom,deprotonation enthalpy (eV)
C=C[C-](c1ccncc1)S(C)=O,C,14.900

## OC(=CC1CO1)Cc1ccc(Cl)cc1

ion formed,atom,deprotonation enthalpy (eV)
[O-]C(=CC1CO1)Cc1ccc(Cl)cc1,O,14.905